# Reaction enthalpies from bond strengths (computed, isolated molecules, 298.15 K, bond dissociation enthalpies in kcal/mol, machine-learned potential, ±0.6 kcal/mol)

COCNC(=O)Cc1ccc(C)cc1 + hydrogen chloride (Cl) → COCNC(=O)Cc1ccc(CCl)cc1 + hydrogen ([H][H])
Broken: C-H in COCNC(=O)Cc1ccc(C)cc1 89.6, Cl-H in hydrogen chloride (Cl) 103.0
Formed: C-Cl in COCNC(=O)Cc1ccc(CCl)cc1 71.2, H-H in hydrogen ([H][H]) 104.1
ΔH = 192.6 - 175.3 = 17.3 kcal/mol

Cc1cccc(C(=O)NCF)c1 + hydrogen chloride (Cl) → FCCl + Cc1cccc(C(N)=O)c1
Broken: C-N in Cc1cccc(C(=O)NCF)c1 99.3, Cl-H in hydrogen chloride (Cl) 103.0
Formed: C-Cl in FCCl 84.9, N-H in Cc1cccc(C(N)=O)c1 110.4
ΔH = 202.3 - 195.3 = 7.0 kcal/mol